**Calculated effects of one substituent (gas phase, 298.15 K, machine-learned potential, ±2 kJ/mol)**

**Bond dissociation enthalpy**

substituent,molecule,product,bond dissociation enthalpy (kJ/mol)
H,C=CC[SiH2]C,C=CC[SiH]C + [H],389.5
trimethylsilyl,C=CC[SiH2]C[Si](C)(C)C,C=CC[SiH]C[Si](C)(C)C + [H],387.2
formyl,C=CC[SiH2]CC=O,C=CC[SiH]CC=O + [H],388.8
vinyl,C=CC[SiH2]CC=C,C=CC[SiH]CC=C + [H],389.3
silyl,C=CC[SiH2]C[SiH3],C=CC[SiH]C[SiH3] + [H],388.1
methyl,C=CC[SiH2]CC,C=CC[SiH]CC + [H],389.0

substituent,molecule,product,bond dissociation enthalpy (kJ/mol)
tert-butyl,CC(C)(C)N1CCN(Cl)CC1,CC(C)(C)N1[CH]CN(Cl)CC1 + [H],384.8
amino,NN1CCN(Cl)CC1,NN1[CH]CN(Cl)CC1 + [H],393.3
isopropyl,CC(C)N1CCN(Cl)CC1,CC(C)N1[CH]CN(Cl)CC1 + [H],384.5
methylsulfonyl,CS(=O)(=O)N1CCN(Cl)CC1,CS(=O)(=O)N1[CH]CN(Cl)CC1 + [H],399.7
acetyl,CC(=O)N1CCN(Cl)CC1,CC(=O)N1[CH]CN(Cl)CC1 + [H],389.7
acetamido,CC(=O)NN1CCN(Cl)CC1,CC(=O)NN1[CH]CN(Cl)CC1 + [H],399.7
trifluoromethyl,FC(F)(F)N1CCN(Cl)CC1,FC(F)(F)N1[CH]CN(Cl)CC1 + [H],403.1
hydroxymethyl,OCN1CCN(Cl)CC1,OCN1[CH]CN(Cl)CC1 + [H],390.6
methoxy,CON1CCN(Cl)CC1,CON1[CH]CN(Cl)CC1 + [H],399.7
phenyl,ClN1CCN(c2ccccc2)CC1,ClN1C[CH]N(c2ccccc2)CC1 + [H],381.3
H,ClN1CCNCC1,ClN1C[CH]NCC1 + [H],391.6
carbamoyl,NC(=O)N1CCN(Cl)CC1,NC(=O)N1[CH]CN(Cl)CC1 + [H],387.5
dimethylamino,CN(C)N1CCN(Cl)CC1,CN(C)N1[CH]CN(Cl)CC1 + [H],389.2
benzyl,ClN1CCN(Cc2ccccc2)CC1,ClN1C[CH]N(Cc2ccccc2)CC1 + [H],391.5
methylthio,CSN1CCN(Cl)CC1,CSN1[CH]CN(Cl)CC1 + [H],392.4
carboxy,O=C(O)N1CCN(Cl)CC1,O=C(O)N1[CH]CN(Cl)CC1 + [H],398.0
ethynyl,C#CN1CCN(Cl)CC1,C#CN1[CH]CN(Cl)CC1 + [H],395.3
aminomethyl,NCN1CCN(Cl)CC1,NCN1[CH]CN(Cl)CC1 + [H],393.7
methoxycarbonyl,COC(=O)N1CCN(Cl)CC1,COC(=O)N1[CH]CN(Cl)CC1 + [H],394.7
mercapto,SN1CCN(Cl)CC1,SN1[CH]CN(Cl)CC1 + [H],394.3

**Loss of hydrogen from the alcohol**

substituent,molecule,product,reaction enthalpy (kJ/mol)
methylthio,CSCOC(=O)C(O)SC,CSCOC(=O)C(=O)SC + [H][H],55.2
methoxy,COCOC(=O)C(O)SC,COCOC(=O)C(=O)SC + [H][H],57.3
vinyl,C=CCOC(=O)C(O)SC,C=CCOC(=O)C(=O)SC + [H][H],58.3
methoxycarbonyl,COC(=O)COC(=O)C(O)SC,COC(=O)COC(=O)C(=O)SC + [H][H],61.5
mercapto,CSC(O)C(=O)OCS,CSC(=O)C(=O)OCS + [H][H],57.4
methylsulfonyl,CSC(O)C(=O)OCS(C)(=O)=O,CSC(=O)C(=O)OCS(C)(=O)=O + [H][H],57.0
cyano,CSC(O)C(=O)OCC#N,CSC(=O)C(=O)OCC#N + [H][H],60.8
methyl,CCOC(=O)C(O)SC,CCOC(=O)C(=O)SC + [H][H],57.3
amino,CSC(O)C(=O)OCN,CSC(=O)C(=O)OCN + [H][H],59.3
isopropyl,CSC(O)C(=O)OCC(C)C,CSC(=O)C(=O)OCC(C)C + [H][H],60.3
nitro,CSC(O)C(=O)OC[N+](=O)[O-],CSC(=O)C(=O)OC[N+](=O)[O-] + [H][H],58.7
ethynyl,C#CCOC(=O)C(O)SC,C#CCOC(=O)C(=O)SC + [H][H],59.6
carboxy,CSC(O)C(=O)OCC(=O)O,CSC(=O)C(=O)OCC(=O)O + [H][H],61.3
dimethylamino,CSC(O)C(=O)OCN(C)C,CSC(=O)C(=O)OCN(C)C + [H][H],60.4
fluoro,CSC(O)C(=O)OCF,CSC(=O)C(=O)OCF + [H][H],59.5
acetoxy,CSC(O)C(=O)OCOC(C)=O,CSC(=O)C(=O)OCOC(C)=O + [H][H],64.8
phenyl,CSC(O)C(=O)OCc1ccccc1,CSC(=O)C(=O)OCc1ccccc1 + [H][H],55.7
ethyl,CCCOC(=O)C(O)SC,CCCOC(=O)C(=O)SC + [H][H],59.2
tert-butyl,CSC(O)C(=O)OCC(C)(C)C,CSC(=O)C(=O)OCC(C)(C)C + [H][H],55.5
chloro,CSC(O)C(=O)OCCl,CSC(=O)C(=O)OCCl + [H][H],60.5